Bond strengths (calculated, gas phase, 298.15 K, some bonds left out, ±0.5 kcal/mol):

CCOC(=O)C(O)CC:

bond,radicals formed,bond dissociation enthalpy (kcal/mol)
O-H,CCOC(=O)C([O])CC + hydrogen atom ([H]),110.3
C-H,[CH2]COC(=O)C(O)CC + hydrogen atom ([H]),103.0
C-O,CC[O] + CCC(O)[C]=O,101.9
C-H,[CH2]CC(O)C(=O)OCC + hydrogen atom ([H]),101.5
C-H,C[CH]C(O)C(=O)OCC + hydrogen atom ([H]),100.3
C-H,C[CH]OC(=O)C(O)CC + hydrogen atom ([H]),98.3
C-O,ethyl radical ([CH2]C) + CCC(O)C([O])=O,92.3
C-C,[CH2]C(O)C(=O)OCC + methyl radical ([CH3]),91.2
C-C,CCO[C]=O + CC[CH]O,91.0
C-C,methyl radical ([CH3]) + [CH2]OC(=O)C(O)CC,91.0
C-O,CC[CH]C(=O)OCC + hydroxyl radical ([OH]),90.8
C-H,CCOC(=O)[C](O)CC + hydrogen atom ([H]),83.1
C-C,CCOC(=O)[CH]O + ethyl radical ([CH2]C),75.9

CCOC(=O)C(O)CO:

bond,radicals formed,bond dissociation enthalpy (kcal/mol)
O-H,CCOC(=O)C([O])CO + hydrogen atom ([H]),111.3
O-H,CCOC(=O)C(O)C[O] + hydrogen atom ([H]),108.0
C-H,[CH2]COC(=O)C(O)CO + hydrogen atom ([H]),103.0
C-O,CC[O] + O=[C]C(O)CO,102.9
C-H,C[CH]OC(=O)C(O)CO + hydrogen atom ([H]),98.6
C-O,[CH2]C(O)C(=O)OCC + hydroxyl radical ([OH]),97.2
C-H,CCOC(=O)C(O)[CH]O + hydrogen atom ([H]),95.9
C-O,ethyl radical ([CH2]C) + [O]C(=O)C(O)CO,93.4
C-O,CCOC(=O)[CH]CO + hydroxyl radical ([OH]),92.0
C-C,methyl radical ([CH3]) + [CH2]OC(=O)C(O)CO,91.4
C-C,CCO[C]=O + O[CH]CO,90.3
C-H,CCOC(=O)[C](O)CO + hydrogen atom ([H]),86.4
C-C,CCOC(=O)[CH]O + [CH2]O,75.0

CCOC(=O)C(O)Cl:

bond,radicals formed,bond dissociation enthalpy (kcal/mol)
O-H,CCOC(=O)C([O])Cl + hydrogen atom ([H]),110.8
C-O,CC[O] + O=[C]C(O)Cl,103.2
C-H,[CH2]COC(=O)C(O)Cl + hydrogen atom ([H]),103.0
C-H,C[CH]OC(=O)C(O)Cl + hydrogen atom ([H]),98.6
C-C,methyl radical ([CH3]) + [CH2]OC(=O)C(O)Cl,91.6
C-O,CCOC(=O)[CH]Cl + hydroxyl radical ([OH]),91.3
C-H,CCOC(=O)[C](O)Cl + hydrogen atom ([H]),89.6
C-C,CCO[C]=O + O[CH]Cl,88.0
C-Cl,CCOC(=O)[CH]O + chlorine atom ([Cl]),69.8

CCOC(=O)C(O)NC(C)=O:

bond,radicals formed,bond dissociation enthalpy (kcal/mol)
N-H,CCOC(=O)C(O)[N]C(C)=O + hydrogen atom ([H]),109.6
O-H,CCOC(=O)C([O])NC(C)=O + hydrogen atom ([H]),109.5
C-H,[CH2]COC(=O)C(O)NC(C)=O + hydrogen atom ([H]),103.1
C-O,CC[O] + CC(=O)NC(O)[C]=O,102.4
C-H,[CH2]C(=O)NC(O)C(=O)OCC + hydrogen atom ([H]),98.7
C-H,C[CH]OC(=O)C(O)NC(C)=O + hydrogen atom ([H]),98.3
C-N,CCOC(=O)C([NH])O + acetyl radical (C[C]=O),97.8
C-O,ethyl radical ([CH2]C) + CC(=O)NC(O)C([O])=O,92.0
C-C,methyl radical ([CH3]) + [CH2]OC(=O)C(O)NC(C)=O,91.2
C-C,CCOC(=O)C(O)N[C]=O + methyl radical ([CH3]),90.5
C-C,CCO[C]=O + CC(=O)N[CH]O,85.1
C-N,CCOC(=O)[CH]O + CC([NH])=O,83.9
C-O,CCOC(=O)[CH]NC(C)=O + hydroxyl radical ([OH]),82.2
C-H,CCOC(=O)[C](O)NC(C)=O + hydrogen atom ([H]),79.8

CCOC(=O)C(O)S:

bond,radicals formed,bond dissociation enthalpy (kcal/mol)
O-H,CCOC(=O)C([O])S + hydrogen atom ([H]),107.1
C-H,[CH2]COC(=O)C(O)S + hydrogen atom ([H]),102.9
C-O,CC[O] + O=[C]C(O)S,101.8
C-H,C[CH]OC(=O)C(O)S + hydrogen atom ([H]),98.4
C-C,methyl radical ([CH3]) + [CH2]OC(=O)C(O)S,91.3
S-H,CCOC(=O)C(O)[S] + hydrogen atom ([H]),88.4
C-C,CCO[C]=O + O[CH]S,85.3
C-H,CCOC(=O)[C](O)S + hydrogen atom ([H]),82.5
C-O,CCOC(=O)[CH]S + hydroxyl radical ([OH]),80.4
C-S,CCOC(=O)[CH]O + sulfanyl radical ([SH]),59.3

CCOC(=O)C(O)S(C)(=O)=O:

bond,radicals formed,bond dissociation enthalpy (kcal/mol)
C-H,[CH2]S(=O)(=O)C(O)C(=O)OCC + hydrogen atom ([H]),104.9
C-O,CC[O] + CS(=O)(=O)C(O)[C]=O,103.8
C-H,[CH2]COC(=O)C(O)S(C)(=O)=O + hydrogen atom ([H]),103.3
C-H,C[CH]OC(=O)C(O)S(C)(=O)=O + hydrogen atom ([H]),99.2
C-O,ethyl radical ([CH2]C) + CS(=O)(=O)C(O)C([O])=O,95.3
C-O,CCOC(=O)[CH]S(C)(=O)=O + hydroxyl radical ([OH]),94.0
C-C,methyl radical ([CH3]) + [CH2]OC(=O)C(O)S(C)(=O)=O,92.3
C-H,CCOC(=O)[C](O)S(C)(=O)=O + hydrogen atom ([H]),90.7
C-C,CCO[C]=O + CS(=O)(=O)[CH]O,84.7
C-S,CCOC(=O)C(O)[S](=O)=O + methyl radical ([CH3]),71.2
C-S,CCOC(=O)[CH]O + C[S](=O)=O,53.8